Relaxed molecules, computed positions (Å). Atoms in the order of the SMILES, hydrogens last

16
C4H8O3S
C -1.274 -1.100 -2.004
S -1.891 0.052 -0.764
C -0.418 1.085 -0.562
C 0.645 0.248 0.082
O 1.527 -0.297 -0.546
C 0.589 0.071 1.602
O 1.507 -0.873 2.014
O 0.869 1.366 2.093
H -0.414 -1.654 -1.637
H -2.086 -1.792 -2.210
H -1.010 -0.571 -2.916
H -0.078 1.457 -1.525
H -0.704 1.909 0.088
H -0.400 -0.255 1.926
H 2.169 -0.940 1.313
H 0.966 1.293 3.045

Bonds of each atom but hydrogen, with their lengths:
C1: S2 1.801, H9 1.087, H10 1.087, H11 1.087
S2: C1 1.801, C3 1.810
C3: S2 1.810, C4 1.498, H12 1.087, H13 1.088
C4: C3 1.498, O5 1.212, C6 1.531
O5: C4 1.212
C6: C4 1.531, O7 1.380, O8 1.413, H14 1.091
O7: C6 1.380, H15 0.967
O8: C6 1.413, H16 0.960

Double bond: C4=O5

SMILES: CSCC(=O)C(O)O

---

28
C12H15N
N -1.816 -1.789 -2.677
C -2.672 -1.969 -1.536
C -3.749 -0.953 -1.332
C -2.552 -0.971 -0.407
C -1.564 0.120 -0.478
C -0.900 0.594 0.577
C 0.111 1.700 0.502
C 1.497 1.242 0.893
C 2.131 0.232 0.168
C 3.410 -0.191 0.509
C 4.073 0.386 1.589
C 3.448 1.386 2.322
C 2.167 1.810 1.973
H -2.241 -2.181 -3.505
H -0.930 -2.255 -2.537
H -2.906 -2.983 -1.225
H -3.781 -0.148 -2.052
H -4.703 -1.274 -0.942
H -2.723 -1.371 0.583
H -1.382 0.542 -1.460
H -1.071 0.160 1.558
H 0.129 2.093 -0.516
H -0.184 2.522 1.159
H 1.612 -0.224 -0.665
H 3.890 -0.970 -0.067
H 5.066 0.056 1.856
H 3.954 1.840 3.163
H 1.686 2.594 2.546

Bonds of each atom but hydrogen, with their lengths:
N1: C2 1.438, H14 1.010, H15 1.011
C2: N1 1.438, C3 1.495, C4 1.512, H16 1.086
C3: C2 1.495, C4 1.513, H17 1.080, H18 1.079
C4: C2 1.512, C3 1.513, C5 1.474, H19 1.081
C5: C4 1.474, C6 1.334, H20 1.084
C6: C5 1.334, C7 1.500, H21 1.086
C7: C6 1.500, C8 1.511, H22 1.091, H23 1.093
C8: C7 1.511, C9 1.396, C13 1.392
C9: C8 1.396, C10 1.390, H24 1.082
C10: C9 1.390, C11 1.392, H25 1.081
C11: C10 1.392, C12 1.388, H26 1.080
C12: C11 1.388, C13 1.394, H27 1.081
C13: C8 1.392, C12 1.394, H28 1.084

Double bond: C5=C6
Aromatic bonds: C8:C9, C8:C13, C9:C10, C10:C11, C11:C12, C12:C13

C5=C6 E: C4 and C7 on opposite sides

SMILES: N[C@@H]1C[C@@H]1/C=C/Cc1ccccc1